Heats of reaction (calculated, gas phase, 298.15 K, ±0.03 eV)

| reaction | type | reaction enthalpy (eV) |
| --- | --- | --- |
| C[SiH2]c1ccc(F)cc1 + O[N+](=O)[O-] ⇌ C[SiH2]c1ccc(F)c([N+](=O)[O-])c1 + O | nitration of the aromatic ring with nitric acid | -1.008 |
| C[SiH2]c1ccc(F)cc1 + ClCl ⇌ Fc1ccc([SiH2]CCl)cc1 + Cl | chlorination of a saturated carbon | -1.063 |
| C[SiH2]c1ccc(F)cc1 + ClCl ⇌ C[SiH2]c1ccc(F)c(Cl)c1 + Cl | chlorination of the aromatic ring | -1.161 |
| C[SiH2]c1ccc(F)cc1 + ClCl ⇌ C[SiH2]c1ccc(F)cc1Cl + Cl | chlorination of the aromatic ring | -1.306 |